Relaxed molecules: calculated positions (Å); atoms in the order of the SMILES, hydrogens last

## N#CC[C@@H](CC=O)CB(O)O

21
N#CC[C@@H](CC=O)CB(O)O
N -1.934 -2.248 1.558
C -1.142 -2.039 0.742
C -0.155 -1.712 -0.289
C -0.110 -0.203 -0.574
C -1.459 0.270 -1.100
C -1.440 1.639 -1.720
O -0.446 2.304 -1.884
C 0.323 0.589 0.662
B 1.801 0.350 1.154
O 2.331 0.984 2.242
O 2.614 -0.509 0.477
H 0.823 -2.059 0.039
H -0.416 -2.262 -1.194
H 0.635 -0.057 -1.358
H -1.847 -0.407 -1.870
H -2.215 0.267 -0.308
H -2.424 2.019 -2.049
H -0.374 0.388 1.485
H 0.224 1.656 0.444
H 1.719 1.576 2.678
H 3.492 -0.543 0.862

Bonds of each atom but hydrogen, with their lengths:
N1: C2 1.156
C2: N1 1.156, C3 1.464
C3: C2 1.464, C4 1.536, H12 1.088, H13 1.091
C4: C3 1.536, C5 1.523, C8 1.531, H14 1.091
C5: C4 1.523, C6 1.503, H15 1.096, H16 1.095
C6: C5 1.503, O7 1.207, H17 1.105
O7: C6 1.207
C8: C4 1.531, B9 1.576, H18 1.097, H19 1.094
B9: C8 1.576, O10 1.366, O11 1.363
O10: B9 1.366, H20 0.957
O11: B9 1.363, H21 0.959

Double bond: C6=O7
Triple bond: N1#C2

Angles: N1–C2–C3 177°, C2–C3–C4 112°, C3–C4–C5 110°, C3–C4–C8 112°, C5–C4–C8 112°, C4–C5–C6 114°, C5–C6–O7 125°, C4–C8–B9 116°, C8–B9–O10 123°, C8–B9–O11 120°, O10–B9–O11 117°

## COCCC(=O)SCc1ccc(N)cc1

30
COCCC(=O)SCc1ccc(N)cc1
C -0.111 4.545 2.932
O -0.546 3.247 2.602
C -1.919 3.227 2.290
C -2.272 1.825 1.851
C -1.584 1.481 0.546
O -1.553 2.234 -0.399
S -0.864 -0.130 0.521
C -0.237 -0.133 -1.185
C 0.487 -1.416 -1.450
C -0.197 -2.549 -1.890
C 0.468 -3.743 -2.127
C 1.846 -3.837 -1.927
N 2.510 -5.050 -2.112
C 2.535 -2.709 -1.477
C 1.861 -1.519 -1.242
H -0.274 5.237 2.101
H 0.951 4.488 3.149
H -0.637 4.925 3.815
H -2.136 3.933 1.483
H -2.512 3.510 3.169
H -3.347 1.759 1.672
H -2.009 1.104 2.625
H 0.415 0.732 -1.290
H -1.087 0.000 -1.851
H -1.266 -2.494 -2.053
H -0.083 -4.609 -2.468
H 2.059 -5.673 -2.762
H 3.490 -4.957 -2.320
H 3.603 -2.768 -1.308
H 2.413 -0.656 -0.894

Bonds of each atom but hydrogen, with their lengths:
C1: O2 1.408, H16 1.094, H17 1.085, H18 1.096
O2: C1 1.408, C3 1.408
C3: O2 1.408, C4 1.511, H19 1.094, H20 1.097
C4: C3 1.511, C5 1.515, H21 1.092, H22 1.090
C5: C4 1.515, O6 1.209, S7 1.765
O6: C5 1.209
S7: C5 1.765, C8 1.818
C8: S7 1.818, C9 1.497, H23 1.088, H24 1.088
C9: C8 1.497, C10 1.395, C15 1.393
C10: C9 1.395, C11 1.387, H25 1.083
C11: C10 1.387, C12 1.396, H26 1.082
C12: C11 1.396, N13 1.395, C14 1.396
N13: C12 1.395, H27 1.007, H28 1.006
C14: C12 1.396, C15 1.388, H29 1.083
C15: C9 1.393, C14 1.388, H30 1.082

Double bond: C5=O6
Aromatic bonds: C9:C10, C9:C15, C10:C11, C11:C12, C12:C14, C14:C15

Angles: C1–O2–C3 111°, O2–C3–C4 108°, C3–C4–C5 111°, C4–C5–O6 123°, C4–C5–S7 114°, O6–C5–S7 123°, C5–S7–C8 99°, S7–C8–C9 110°, C8–C9–C10 121°, C8–C9–C15 121°, C10–C9–C15 118°, C9–C10–C11 121°, C10–C11–C12 120°, C11–C12–N13 121°, C11–C12–C14 119°, N13–C12–C14 121°, C12–C14–C15 121°, C9–C15–C14 121°

## O=C(O)Cc1cc(CF)on1

17
O=C(O)Cc1cc(CF)on1
O 1.652 1.811 -0.800
C 1.444 1.138 -1.773
O 1.943 1.430 -2.989
C 0.648 -0.140 -1.817
C -0.202 -0.356 -0.613
C 0.128 -0.254 0.765
C -1.022 -0.599 1.392
C -1.406 -0.696 2.820
F -2.157 0.406 3.195
O -1.974 -0.892 0.487
N -1.446 -0.730 -0.783
H 2.462 2.237 -2.884
H 0.030 -0.155 -2.712
H 1.371 -0.952 -1.923
H 1.056 0.060 1.204
H -0.514 -0.726 3.440
H -2.012 -1.583 2.993

Bonds of each atom but hydrogen, with their lengths:
O1: C2 1.201
C2: O1 1.201, O3 1.346, C4 1.506
O3: C2 1.346, H12 0.965
C4: C2 1.506, C5 1.490, H13 1.088, H14 1.092
C5: C4 1.490, C6 1.421, N11 1.310
C6: C5 1.421, C7 1.354, H15 1.074
C7: C6 1.354, C8 1.482, O10 1.346
C8: C7 1.482, F9 1.385, H16 1.087, H17 1.088
F9: C8 1.385
O10: C7 1.346, N11 1.385
N11: C5 1.310, O10 1.385

Double bond: O1=C2
Aromatic bonds: C5:C6, C5:N11, C6:C7, C7:O10, O10:N11

Angles: O1–C2–O3 123°, O1–C2–C4 126°, O3–C2–C4 111°, C2–C4–C5 114°, C4–C5–C6 130°, C4–C5–N11 119°, C6–C5–N11 112°, C5–C6–C7 104°, C6–C7–C8 133°, C6–C7–O10 110°, C8–C7–O10 117°, C7–C8–F9 110°, C7–O10–N11 109°, C5–N11–O10 106°

## FC(F)(F)O[C@@H]1CC[C@H](S)C1

20
FC(F)(F)O[C@@H]1CC[C@H](S)C1
F 1.389 1.711 2.066
C 0.752 0.644 2.569
F 1.580 0.013 3.384
F -0.263 1.127 3.300
O 0.346 -0.210 1.630
C -0.486 0.363 0.588
C -1.349 -0.771 0.036
C -0.564 -1.296 -1.162
C -0.062 -0.001 -1.794
S 1.174 -0.179 -3.099
C 0.379 0.845 -0.592
H -1.084 1.153 1.035
H -1.560 -1.514 0.802
H -2.298 -0.353 -0.304
H -1.155 -1.898 -1.849
H 0.287 -1.893 -0.828
H -0.899 0.487 -2.301
H 2.098 -0.781 -2.339
H 1.423 0.638 -0.362
H 0.289 1.913 -0.776

Bonds of each atom but hydrogen, with their lengths:
F1: C2 1.341
C2: F1 1.341, F3 1.322, F4 1.341, O5 1.333
F3: C2 1.322
F4: C2 1.341
O5: C2 1.333, C6 1.451
C6: O5 1.451, C7 1.528, C11 1.540, H12 1.087
C7: C6 1.528, C8 1.525, H13 1.088, H14 1.091
C8: C7 1.525, C9 1.526, H15 1.088, H16 1.092
C9: C8 1.526, S10 1.806, C11 1.535, H17 1.094
S10: C9 1.806, H18 1.339
C11: C6 1.540, C9 1.535, H19 1.089, H20 1.087

Angles: F1–C2–F3 108°, F1–C2–F4 106°, F1–C2–O5 113°, F3–C2–F4 108°, F3–C2–O5 109°, F4–C2–O5 113°, C2–O5–C6 115°, O5–C6–C7 107°, O5–C6–C11 111°, C7–C6–C11 106°, C6–C7–C8 104°, C7–C8–C9 102°, C8–C9–S10 116°, C8–C9–C11 104°, S10–C9–C11 115°, C6–C11–C9 105°

## CO[C@@H]1C=C1C(C)C

20
CO[C@@H]1C=C1C(C)C
C 1.053 -2.745 1.548
O 0.441 -1.493 1.332
C -0.174 -1.434 0.068
C 0.595 -0.967 -1.119
C -0.248 -0.119 -0.595
C -0.844 1.234 -0.522
C -0.548 1.847 0.847
C -0.340 2.116 -1.656
H 1.468 -2.737 2.552
H 1.856 -2.922 0.826
H 0.327 -3.560 1.468
H -0.967 -2.175 -0.028
H 1.348 -1.191 -1.850
H -1.929 1.116 -0.612
H -0.899 1.199 1.649
H 0.525 1.986 0.973
H -1.037 2.817 0.938
H 0.743 2.230 -1.592
H -0.789 3.107 -1.597
H -0.578 1.688 -2.628

Bonds of each atom but hydrogen, with their lengths:
C1: O2 1.410, H9 1.086, H10 1.094, H11 1.094
O2: C1 1.410, C3 1.407
C3: O2 1.407, C4 1.489, C5 1.475, H12 1.090
C4: C3 1.489, C5 1.305, H13 1.073
C5: C3 1.475, C4 1.305, C6 1.480
C6: C5 1.480, C7 1.529, C8 1.522, H14 1.095
C7: C6 1.529, H15 1.089, H16 1.089, H17 1.090
C8: C6 1.522, H18 1.091, H19 1.090, H20 1.088

Double bond: C4=C5

Angles: C1–O2–C3 111°, O2–C3–C4 120°, O2–C3–C5 118°, C4–C3–C5 52°, C3–C4–C5 63°, C3–C5–C4 64°, C3–C5–C6 144°, C4–C5–C6 151°, C5–C6–C7 109°, C5–C6–C8 111°, C7–C6–C8 112°

## COC(=O)CN(C=O)CS

19
COC(=O)CN(C=O)CS
C -0.318 -2.811 2.091
O 0.406 -2.059 1.105
C -0.107 -0.855 0.838
O -1.091 -0.401 1.359
C 0.726 -0.164 -0.223
N 0.262 1.161 -0.516
C 1.096 2.231 -0.409
O 0.847 3.339 -0.837
C -0.968 1.326 -1.247
S -0.793 1.046 -3.038
H 0.216 -3.747 2.193
H -0.335 -2.270 3.033
H -1.337 -2.981 1.756
H 0.720 -0.785 -1.123
H 1.758 -0.122 0.125
H 2.030 1.992 0.119
H -1.332 2.332 -1.078
H -1.699 0.609 -0.889
H -0.083 2.160 -3.258

Bonds of each atom but hydrogen, with their lengths:
C1: O2 1.436, H11 1.082, H12 1.086, H13 1.086
O2: C1 1.436, C3 1.336
C3: O2 1.336, O4 1.202, C5 1.516
O4: C3 1.202
C5: C3 1.516, N6 1.434, H14 1.093, H15 1.090
N6: C5 1.434, C7 1.361, C9 1.440
C7: N6 1.361, O8 1.214, H16 1.099
O8: C7 1.214
C9: N6 1.440, S10 1.821, H17 1.083, H18 1.085
S10: C9 1.821, H19 1.339

Double bonds: C3=O4, C7=O8

Angles: C1–O2–C3 115°, O2–C3–O4 125°, O2–C3–C5 110°, O4–C3–C5 126°, C3–C5–N6 113°, C5–N6–C7 121°, C5–N6–C9 119°, C7–N6–C9 118°, N6–C7–O8 124°, N6–C9–S10 114°

## CS(=O)(=O)[C@H]1C=C[C@H](c2ccc(N)cc2)C=C1

32
CS(=O)(=O)[C@H]1C=C[C@H](c2ccc(N)cc2)C=C1
C -1.707 -3.194 -2.381
S -0.139 -2.838 -3.111
O 0.709 -3.983 -2.936
O -0.366 -2.311 -4.427
C 0.535 -1.503 -2.102
C -0.328 -0.288 -2.202
C -0.887 0.286 -1.136
C -0.694 -0.184 0.278
C -0.157 0.940 1.145
C 1.096 1.494 0.879
C 1.604 2.522 1.656
C 0.871 3.027 2.734
N 1.356 4.101 3.481
C -0.383 2.478 3.003
C -0.884 1.448 2.215
C 0.199 -1.388 0.353
C 0.766 -1.972 -0.703
H -2.333 -2.308 -2.434
H -2.126 -3.998 -2.980
H -1.557 -3.517 -1.355
H 1.488 -1.346 -2.621
H -0.491 0.113 -3.194
H -1.497 1.172 -1.268
H -1.675 -0.455 0.689
H 1.680 1.115 0.050
H 2.576 2.942 1.429
H 2.359 4.184 3.484
H 0.982 4.160 4.414
H -0.969 2.861 3.829
H -1.859 1.035 2.443
H 0.411 -1.765 1.346
H 1.418 -2.827 -0.579

Bonds of each atom but hydrogen, with their lengths:
C1: S2 1.766, H18 1.086, H19 1.087, H20 1.086
S2: C1 1.766, O3 1.436, O4 1.436, C5 1.804
O3: S2 1.436
O4: S2 1.436
C5: S2 1.804, C6 1.494, C17 1.493, H21 1.096
C6: C5 1.494, C7 1.334, H22 1.082
C7: C6 1.334, C8 1.503, H23 1.084
C8: C7 1.503, C9 1.518, C16 1.501, H24 1.098
C9: C8 1.518, C10 1.396, C15 1.390
C10: C9 1.396, C11 1.385, H25 1.083
C11: C10 1.385, C12 1.398, H26 1.083
C12: C11 1.398, N13 1.395, C14 1.395
N13: C12 1.395, H27 1.006, H28 1.007
C14: C12 1.395, C15 1.390, H29 1.083
C15: C9 1.390, C14 1.390, H30 1.083
C16: C8 1.501, C17 1.333, H31 1.083
C17: C5 1.493, C16 1.333, H32 1.082

Double bonds: S2=O3, S2=O4, C6=C7, C16=C17
Aromatic bonds: C9:C10, C9:C15, C10:C11, C11:C12, C12:C14, C14:C15

Angles: C1–S2–O3 108°, C1–S2–O4 108°, C1–S2–C5 104°, O3–S2–O4 120°, O3–S2–C5 108°, O4–S2–C5 107°, S2–C5–C6 110°, S2–C5–C17 110°, C6–C5–C17 114°, C5–C6–C7 123°, C6–C7–C8 124°, C7–C8–C9 111°, C7–C8–C16 112°, C9–C8–C16 111°, C8–C9–C10 120°, C8–C9–C15 122°, C10–C9–C15 118°, C9–C10–C11 121°, C10–C11–C12 121°, C11–C12–N13 121°, C11–C12–C14 119°, N13–C12–C14 121°, C12–C14–C15 120°, C9–C15–C14 121°, C8–C16–C17 124°, C5–C17–C16 123°

## NC(=O)C[C@@H](N)C1CC1

21
NC(=O)C[C@@H](N)C1CC1
N -2.379 0.893 1.493
C -1.148 0.936 2.051
O -0.963 1.030 3.252
C 0.021 0.865 1.080
C -0.179 0.023 -0.178
N -1.146 0.679 -1.069
C 1.146 -0.259 -0.840
C 1.959 -1.432 -0.384
C 1.275 -1.464 -1.725
H -3.173 0.981 2.099
H -2.470 0.882 0.488
H 0.273 1.891 0.790
H 0.865 0.483 1.651
H -0.619 -0.936 0.113
H -0.762 1.563 -1.386
H -1.276 0.114 -1.899
H 1.698 0.624 -1.141
H 3.033 -1.336 -0.363
H 1.542 -2.045 0.403
H 0.409 -2.103 -1.825
H 1.889 -1.391 -2.609

Bonds of each atom but hydrogen, with their lengths:
N1: C2 1.352, H10 1.003, H11 1.009
C2: N1 1.352, O3 1.219, C4 1.521
O3: C2 1.219
C4: C2 1.521, C5 1.527, H12 1.096, H13 1.088
C5: C4 1.527, N6 1.469, C7 1.508, H14 1.095
N6: C5 1.469, H15 1.015, H16 1.012
C7: C5 1.508, C8 1.498, C9 1.501, H17 1.084
C8: C7 1.498, C9 1.506, H18 1.078, H19 1.081
C9: C7 1.501, C8 1.506, H20 1.081, H21 1.079

Double bond: C2=O3

Angles: N1–C2–O3 123°, N1–C2–C4 116°, O3–C2–C4 121°, C2–C4–C5 117°, C4–C5–N6 110°, C4–C5–C7 110°, N6–C5–C7 113°, C5–C7–C8 119°, C5–C7–C9 119°, C8–C7–C9 60°, C7–C8–C9 60°, C7–C9–C8 60°